Conformers (calculated, gas phase, atoms numbered as in the SMILES, hydrogens last, machine-learned potential, ±0.4 kJ/mol)

CNC(=O)c1csc([C@H](C)CNO/C=N\O)n1:

| conformer | shape | ΔE (kJ/mol) |
| --- | --- | --- |
| 1 | C1-N2-C3-O4 3°; N2-C3-C5-C6 178°; S7-C8-C9-C10 -119°; C8-C9-C11-N12 59°; C9-C11-N12-O13 68°; hydrogen bond N12-H···N17 2.21 Å | 0.00 |
| 2 | C1-N2-C3-O4 -2°; N2-C3-C5-C6 180°; S7-C8-C9-C10 -20°; C8-C9-C11-N12 46°; C9-C11-N12-O13 52° | 0.62 |
| 3 | C1-N2-C3-O4 1°; N2-C3-C5-C6 -180°; S7-C8-C9-C10 80°; C8-C9-C11-N12 70°; C9-C11-N12-O13 -178° | 6.62 |
| 4 | C1-N2-C3-O4 -2°; N2-C3-C5-C6 180°; S7-C8-C9-C10 -105°; C8-C9-C11-N12 -173°; C9-C11-N12-O13 177° | 6.96 |
| 5 | C1-N2-C3-O4 2°; N2-C3-C5-C6 179°; S7-C8-C9-C10 -115°; C8-C9-C11-N12 -62°; C9-C11-N12-O13 -76° | 7.39 |

CNC(=O)c1n[nH]c([Si](C)(C)C)c1C(C)=O:

| conformer | shape | ΔE (kJ/mol) |
| --- | --- | --- |
| 1 | C1-N2-C3-O4 -6°; N2-C3-C5-N6 -18°; N7-C8-Si9-C10 3°; C8-C13-C14-C15 167° | 0.00 |
| 2 | C1-N2-C3-O4 6°; N2-C3-C5-N6 20°; N7-C8-Si9-C10 -119°; C8-C13-C14-C15 -167° | 0.44 |
| 3 | C1-N2-C3-O4 1°; N2-C3-C5-N6 10°; N7-C8-Si9-C10 -118°; C8-C13-C14-C15 -171° | 0.57 |

CNC(=O)c1ncnc(NCC(C)C)n1:

| conformer | shape | ΔE (kJ/mol) |
| --- | --- | --- |
| 1 | C1-N2-C3-O4 2°; N2-C3-C5-N6 1°; N8-C9-N10-C11 -179°; C9-N10-C11-C12 79°; N10-C11-C12-C13 61° | 0.00 |
| 2 | C1-N2-C3-O4 2°; N2-C3-C5-N6 2°; N8-C9-N10-C11 -178°; C9-N10-C11-C12 100°; N10-C11-C12-C13 177° | 0.72 |
| 3 | C1-N2-C3-O4 -2°; N2-C3-C5-N6 -3°; N8-C9-N10-C11 -3°; C9-N10-C11-C12 -81°; N10-C11-C12-C13 -61° | 2.01 |
| 4 | C1-N2-C3-O4 -1°; N2-C3-C5-N6 -3°; N8-C9-N10-C11 -4°; C9-N10-C11-C12 -103°; N10-C11-C12-C13 -177° | 3.21 |
| 5 | C1-N2-C3-O4 -2°; N2-C3-C5-N6 -3°; N8-C9-N10-C11 2°; C9-N10-C11-C12 101°; N10-C11-C12-C13 -62° | 3.99 |

CNC(=O)n1cnc(/N=C/[C@H]2CS[C@@H]3CN(CO)CCCC[C@H]23)n1:

| conformer | shape | ΔE (kJ/mol) |
| --- | --- | --- |
| 1 | C1-N2-C3-O4 -2°; N2-C3-N5-C6 179°; N7-C8-N9-C10 -3°; N9-C10-C11-C12 122°; C15-N16-C17-O18 -74° | 0.00 |
| 2 | C1-N2-C3-O4 2°; N2-C3-N5-C6 -180°; N7-C8-N9-C10 -7°; N9-C10-C11-C12 148°; C15-N16-C17-O18 68° | 0.00 |
| 3 | C1-N2-C3-O4 0°; N2-C3-N5-C6 -180°; N7-C8-N9-C10 11°; N9-C10-C11-C12 1°; C15-N16-C17-O18 70° | 0.55 |
| 4 | C1-N2-C3-O4 -1°; N2-C3-N5-C6 179°; N7-C8-N9-C10 -4°; N9-C10-C11-C12 -18°; C15-N16-C17-O18 -62° | 6.09 |
| 5 | C1-N2-C3-O4 -1°; N2-C3-N5-C6 180°; N7-C8-N9-C10 -2°; N9-C10-C11-C12 120°; C15-N16-C17-O18 69° | 11.45 |

CNC(=O)n1cnc(/N=C/[C@H]2CS[C@@H]3CN(CO)CCCC[C@@H]23)n1:

| conformer | shape | ΔE (kJ/mol) |
| --- | --- | --- |
| 1 | C1-N2-C3-O4 1°; N2-C3-N5-C6 -179°; N7-C8-N9-C10 -9°; N9-C10-C11-C12 137°; C15-N16-C17-O18 69° | 0.00 |
| 2 | C1-N2-C3-O4 2°; N2-C3-N5-C6 -180°; N7-C8-N9-C10 -18°; N9-C10-C11-C12 134°; C15-N16-C17-O18 65° | 4.31 |
| 3 | C1-N2-C3-O4 1°; N2-C3-N5-C6 -179°; N7-C8-N9-C10 2°; N9-C10-C11-C12 -122°; C15-N16-C17-O18 72° | 8.91 |
| 4 | C1-N2-C3-O4 0°; N2-C3-N5-C6 -179°; N7-C8-N9-C10 -12°; N9-C10-C11-C12 135°; C15-N16-C17-O18 68° | 13.35 |
| 5 | C1-N2-C3-O4 1°; N2-C3-N5-C6 -179°; N7-C8-N9-C10 -7°; N9-C10-C11-C12 118°; C15-N16-C17-O18 161° | 17.74 |

CNC(=O)n1nc(F)c(C[C@H](OC(=O)n2cnnc2)OC(C)C)n1:

| conformer | shape | ΔE (kJ/mol) |
| --- | --- | --- |
| 1 | C1-N2-C3-O4 3°; N2-C3-N5-N6 179°; C7-C9-C10-C11 -98°; C9-C10-C11-O12 -59°; C10-C11-O12-C13 99° | 0.00 |
| 2 | C1-N2-C3-O4 -2°; N2-C3-N5-N6 -6°; C7-C9-C10-C11 -109°; C9-C10-C11-O12 -62°; C10-C11-O12-C13 102° | 9.43 |
| 3 | C1-N2-C3-O4 3°; N2-C3-N5-N6 1°; C7-C9-C10-C11 85°; C9-C10-C11-O12 -58°; C10-C11-O12-C13 111° | 11.03 |
| 4 | C1-N2-C3-O4 3°; N2-C3-N5-N6 -178°; C7-C9-C10-C11 89°; C9-C10-C11-O12 -59°; C10-C11-O12-C13 143° | 12.41 |
| 5 | C1-N2-C3-O4 -3°; N2-C3-N5-N6 179°; C7-C9-C10-C11 57°; C9-C10-C11-O12 179°; C10-C11-O12-C13 86° | 13.43 |